Conformers (calculated, gas phase, atoms numbered as in the SMILES, hydrogens last, machine-learned potential, ±0.1 kcal/mol):

**CC(=O)c1cc2c(O)nnnc2nn1**

conformer: shape, energy above the lowest (kcal/mol)
- 1: C1-C2-C4-C5 180°; C6-C7-O8-H19 -180°, 0.00
- 2: C1-C2-C4-C5 -12°; C6-C7-O8-H19 -180°, 6.30
- 3: C1-C2-C4-C5 -180°; C6-C7-O8-H19 0°, 6.79

**C/N=C(/CC#N)C(N)=O**

- 1: N2-C3-C4-C5 -113°; N2-C3-C7-N8 116°; C3-C7-N8-H15 6°, 0.00
- 2: N2-C3-C4-C5 -97°; N2-C3-C7-N8 -62°; C3-C7-N8-H15 180°, 3.69